Computed proton affinities (isolated molecules, 298.15 K, from a machine-learned potential, ±0.6 kcal/mol):

C#CCOC(=O)c1cccc(C=O)c1

ion formed: atom, proton affinity (kcal/mol)
- C#CCOC(=[OH+])c1cccc(C=O)c1: O, 198.1
- C#CCOC(=O)c1cccc(C=[OH+])c1: O, 197.8
- C#CC[OH+]C(=O)c1cccc(C=O)c1: O, 178.1

C#CCOC(=O)c1cccc(CN)c1

- C#CCOC(=O)c1cccc(C[NH3+])c1: N, 219.1
- C#CCOC(=[OH+])c1cccc(CN)c1: O, 206.5

C#CCOC(=O)c1cccc(Cl)c1

- C#CCOC(=[OH+])c1cccc(Cl)c1: O, 199.3
- C#CC[OH+]C(=O)c1cccc(Cl)c1: O, 178.8

C#CCOC(=O)c1cccc(N(C)C)c1

- C#CCOC(=O)c1cccc([NH+](C)C)c1: N, 223.1
- C#CCOC(=[OH+])c1cccc(N(C)C)c1: O, 207.4
- C#CC[OH+]C(=O)c1cccc(N(C)C)c1: O, 188.9

C#CCOC(=O)c1cccc(N)c1

- C#CCOC(=O)c1cccc([NH3+])c1: N, 208.0
- C#CCOC(=[OH+])c1cccc(N)c1: O, 205.3

C#CCOC(=O)c1cccc(NC(C)=O)c1

- C#CCOC(=O)c1cccc(NC(C)=[OH+])c1: O, 212.7
- C#CCOC(=[OH+])c1cccc(NC(C)=O)c1: O, 206.6
- C#CC[OH+]C(=O)c1cccc(NC(C)=O)c1: O, 186.7